## Computed electron affinities of radicals (isolated molecules, 298.15 K, machine-learned potential, ±2 kJ/mol)

radical                    anion                       electron affinity (kJ/mol)
[O]C(=O)c1cc(C(F)(F)F)on1  O=C([O-])c1cc(C(F)(F)F)on1  414